Tautomers (computed, isolated molecules, 298.15 K, ±2 kJ/mol)

tautomer A	tautomer B	ΔH (A to B) (kJ/mol)	ΔG (A to B) (kJ/mol)
COCc1cccc(C(=N)O)c1	COCc1cccc(C(N)=O)c1	-48.0	-49.5